Calculated positions (Å) and forces (eV/Å, ±0.009), a distorted molecule. Atoms in the order of the SMILES, hydrogens last

C=C[C@H](N/C=C/O)C(=O)OC:

Energy above the relaxed shape: 0.377 eV

atom,x (Å),y (Å),z (Å),Fx (eV/Å),Fy (eV/Å),Fz (eV/Å)
C1,1.917,-0.383,-1.323,1.567,1.317,0.368
C2,0.701,-0.703,-0.997,-2.444,-2.012,0.173
C3,-0.180,-0.050,0.075,1.296,1.569,-1.185
N4,0.476,1.153,0.603,-0.618,-1.021,-0.580
C5,0.286,2.365,-0.066,0.217,0.038,1.258
C6,-0.119,2.530,-1.317,0.498,-0.035,0.621
O7,-0.292,3.780,-1.800,0.208,1.472,-1.984
C8,-0.480,-0.976,1.205,-0.395,-1.170,-2.595
O9,-0.318,-0.742,2.345,0.245,0.410,2.355
O10,-0.966,-2.133,0.699,-0.363,-0.503,1.717
C11,-1.322,-3.085,1.779,-1.426,1.453,-0.946
H12,2.382,0.454,-0.810,0.096,-0.086,-0.181
H13,2.486,-0.910,-2.062,0.021,-0.186,-0.222
H14,0.245,-1.590,-1.483,0.133,0.708,0.322
H15,-1.133,0.208,-0.428,0.148,-0.052,0.292
H16,0.389,1.161,1.601,-0.040,0.392,0.260
H17,0.518,3.225,0.558,-0.049,-0.011,-0.295
H18,-0.302,1.723,-1.958,-0.314,-1.033,-0.901
H19,0.026,3.859,-2.741,-0.513,-0.357,1.670
H20,-1.763,-3.919,1.276,-0.037,-0.428,-0.239
H21,-0.479,-3.329,2.337,1.517,-0.524,0.664
H22,-2.051,-2.652,2.486,0.251,0.058,-0.570